Conformers, calculated (isolated molecules, atoms numbered as in the SMILES, hydrogens last, ±0.4 kJ/mol):

**CN(C)[C@H]1CO[C@@H](OS(=O)(=O)O)C1**

conformer: shape | ΔE (kJ/mol)
- 1: C1-N2-C4-C5 60°; O6-C7-O8-S9 -65°; C7-O8-S9-O10 -174°; O8-S9-O12-H24 -54°; hydrogen bond O12-H···O6 1.96 Å | 0.00
- 2: C1-N2-C4-C5 164°; O6-C7-O8-S9 -65°; C7-O8-S9-O10 -41°; O8-S9-O12-H24 -58°; hydrogen bond O12-H···O6 1.99 Å | 2.03
- 3: C1-N2-C4-C5 -58°; O6-C7-O8-S9 -64°; C7-O8-S9-O10 -42°; O8-S9-O12-H24 -57°; hydrogen bond O12-H···O6 1.97 Å | 5.40
- 4: C1-N2-C4-C5 -51°; O6-C7-O8-S9 40°; C7-O8-S9-O10 175°; O8-S9-O12-H24 52°; hydrogen bond O12-H···O6 1.89 Å | 14.92

**COC(=O)[C@H]1C[C@H](C(=O)O)CO1**

- 1: C1-O2-C3-O4 1°; O2-C3-C5-C6 88°; C6-C7-C8-O9 -2°; C7-C8-O10-H20 179° | 0.00
- 2: C1-O2-C3-O4 1°; O2-C3-C5-C6 93°; C6-C7-C8-O9 -11°; C7-C8-O10-H20 178° | 0.46
- 3: C1-O2-C3-O4 1°; O2-C3-C5-C6 92°; C6-C7-C8-O9 -104°; C7-C8-O10-H20 -178° | 1.77
- 4: C1-O2-C3-O4 1°; O2-C3-C5-C6 -90°; C6-C7-C8-O9 -13°; C7-C8-O10-H20 177° | 3.76
- 5: C1-O2-C3-O4 -3°; O2-C3-C5-C6 158°; C6-C7-C8-O9 -19°; C7-C8-O10-H20 178° | 4.82

**COC(=O)[C@H]1C[C@@H](C(=O)O)CO1**

- 1: C1-O2-C3-O4 6°; O2-C3-C5-C6 75°; C6-C7-C8-O9 -1°; C7-C8-O10-H20 -178° | 0.00
- 2: C1-O2-C3-O4 0°; O2-C3-C5-C6 -82°; C6-C7-C8-O9 19°; C7-C8-O10-H20 -177° | 6.60
- 3: C1-O2-C3-O4 -2°; O2-C3-C5-C6 -87°; C6-C7-C8-O9 158°; C7-C8-O10-H20 -177° | 7.62
- 4: C1-O2-C3-O4 2°; O2-C3-C5-C6 89°; C6-C7-C8-O9 162°; C7-C8-O10-H20 -179° | 7.64

**COC(=O)[C@H]1C[C@H](CN)CO1**

- 1: C1-O2-C3-O4 1°; O2-C3-C5-C6 84°; C6-C7-C8-N9 -49°; C7-C8-N9-H21 -59° | 0.00
- 2: C1-O2-C3-O4 1°; O2-C3-C5-C6 90°; C6-C7-C8-N9 62°; C7-C8-N9-H21 -177° | 1.77
- 3: C1-O2-C3-O4 1°; O2-C3-C5-C6 89°; C6-C7-C8-N9 -178°; C7-C8-N9-H21 178° | 2.04
- 4: C1-O2-C3-O4 1°; O2-C3-C5-C6 88°; C6-C7-C8-N9 64°; C7-C8-N9-H21 59° | 3.28
- 5: C1-O2-C3-O4 1°; O2-C3-C5-C6 -82°; C6-C7-C8-N9 64°; C7-C8-N9-H21 70° | 3.32

**COC(=O)[C@H]1C[C@H](Cc2ccccc2)CO1**

- 1: C1-O2-C3-O4 1°; O2-C3-C5-C6 88°; C6-C7-C8-C9 65°; C7-C8-C9-C10 -100° | 0.00
- 2: C1-O2-C3-O4 1°; O2-C3-C5-C6 86°; C6-C7-C8-C9 -178°; C7-C8-C9-C10 -80° | 1.06
- 3: C1-O2-C3-O4 1°; O2-C3-C5-C6 89°; C6-C7-C8-C9 63°; C7-C8-C9-C10 -104° | 1.51
- 4: C1-O2-C3-O4 1°; O2-C3-C5-C6 -85°; C6-C7-C8-C9 -179°; C7-C8-C9-C10 -78° | 1.84
- 5: C1-O2-C3-O4 1°; O2-C3-C5-C6 -94°; C6-C7-C8-C9 65°; C7-C8-C9-C10 79° | 2.72

**COC(=O)[C@H]1C[C@@H](Cc2ccccc2)CO1**

- 1: C1-O2-C3-O4 2°; O2-C3-C5-C6 90°; C6-C7-C8-C9 -61°; C7-C8-C9-C10 105° | 0.00
- 2: C1-O2-C3-O4 1°; O2-C3-C5-C6 87°; C6-C7-C8-C9 -180°; C7-C8-C9-C10 79° | 0.03
- 3: C1-O2-C3-O4 1°; O2-C3-C5-C6 -79°; C6-C7-C8-C9 -63°; C7-C8-C9-C10 104° | 1.27
- 4: C1-O2-C3-O4 1°; O2-C3-C5-C6 -80°; C6-C7-C8-C9 179°; C7-C8-C9-C10 -103° | 1.28
- 5: C1-O2-C3-O4 0°; O2-C3-C5-C6 -128°; C6-C7-C8-C9 -67°; C7-C8-C9-C10 -80° | 1.51